Geometry, calculated (gas phase, Å, at the energy minimum)

24
C6H12O5S
O 3.433 -0.735 -1.656
O -0.468 -0.617 1.313
C 1.238 -0.766 -0.291
H 0.895 -1.733 -0.654
H 0.395 1.071 0.498
H -1.792 -0.129 4.263
H 1.901 0.252 -3.832
C 0.077 0.078 0.180
H 1.244 -1.304 -3.253
C -1.391 -0.742 3.465
O 2.250 1.420 -1.285
S 2.214 0.013 -1.564
H 1.947 -0.921 0.520
H -2.151 -1.425 3.091
O -0.907 1.339 2.358
H -1.410 2.097 -0.400
H 0.332 0.215 -2.961
H -2.405 1.205 -1.580
C -1.857 1.135 -0.646
C -0.911 0.138 2.352
O -0.849 0.149 -0.844
H -2.537 0.841 0.153
H -0.562 -1.343 3.833
C 1.313 -0.237 -3.059
SMILES: CO[C@H](CS(C)(=O)=O)OC(C)=O

23
C6H12O4S
O -0.306 0.885 1.697
H -1.589 -1.771 2.080
H 0.513 1.034 -0.345
C -1.029 0.047 1.223
O -1.033 -0.287 -0.092
H 1.707 -0.533 -1.977
C 2.681 -0.297 0.738
H -2.196 -0.341 2.950
H -2.175 1.688 -1.259
H 0.365 -1.673 -1.776
H -0.707 2.683 -1.405
H -2.949 -0.865 1.412
H -1.628 2.231 -2.859
S 1.828 -1.727 0.061
C -2.022 -0.777 1.973
O 0.848 -2.159 1.087
H 3.340 -0.682 1.512
C 0.016 0.241 -0.905
C 0.944 -0.891 -1.286
H 3.270 0.180 -0.044
C -1.304 1.900 -1.878
O -0.528 0.729 -2.081
H 1.956 0.386 1.175
SMILES: CO[C@H](C[S@@](C)=O)OC(C)=O

31
C12H16O3
C -0.823 -0.341 2.152
C 0.071 0.549 -1.246
C -0.918 1.573 -0.763
C -1.359 -1.728 2.338
H -1.913 1.373 -1.159
C 0.576 -1.683 -2.034
C -1.018 1.585 0.748
C -1.989 2.765 2.521
H 3.905 -2.285 -2.030
O 0.064 0.156 2.795
H 2.594 -3.444 -2.260
H 3.414 0.100 -1.644
H -1.402 -0.957 -1.632
C 2.935 -2.439 -2.500
H -0.812 -2.225 3.131
H -2.393 1.893 3.038
O -1.937 2.548 1.120
H -0.997 2.984 2.918
H 0.229 -2.663 -2.338
C 2.358 -0.137 -1.647
H 1.784 1.806 -0.952
H -0.052 1.751 1.228
H -2.647 3.613 2.679
C -0.346 -0.721 -1.639
H 3.079 -2.389 -3.580
C 1.943 -1.407 -2.045
H -0.626 2.575 -1.080
C 1.436 0.827 -1.256
H -1.259 -2.280 1.406
H -2.418 -1.680 2.583
O -1.481 0.282 1.149
SMILES: CO[C@H](Cc1ccc(C)cc1)OC(C)=O

30
C11H13NO5
H 0.929 -0.924 3.860
C -1.076 1.580 2.748
H -1.841 2.239 3.127
H 1.676 -0.826 1.483
H -0.099 -1.158 -0.882
O 0.487 -0.268 -2.642
C 0.767 0.790 -0.479
H 0.664 1.787 -0.906
H -1.110 2.334 0.745
C -0.657 1.627 1.426
C 0.498 -0.221 3.165
C -2.281 -0.542 -1.971
H 1.130 -1.475 -4.854
O -1.336 0.378 -1.447
O -1.802 1.369 5.348
O 1.945 -1.796 -1.867
H -2.024 -0.828 -2.991
O -0.385 -0.225 5.723
C 1.961 -1.214 -4.204
H 1.807 0.477 -0.562
C -0.074 -0.154 -1.315
H 2.753 -1.949 -4.291
C 0.337 0.767 0.960
C 1.493 -1.153 -2.781
C -0.488 0.653 3.594
C 0.905 -0.155 1.840
H -3.242 -0.038 -1.967
H 2.323 -0.234 -4.508
N -0.925 0.595 4.994
H -2.335 -1.434 -1.344
SMILES: CO[C@H](Cc1ccc([N+](=O)[O-])cc1)OC(C)=O

18
C5H9BrO3
H -0.065 -1.410 1.093
O 1.185 0.873 0.954
O -0.731 -0.453 -0.596
C 2.266 1.777 1.031
H -2.735 1.023 -1.106
C -2.012 -0.796 -0.269
H 3.152 1.295 1.454
C 1.499 -0.233 0.147
Br 0.750 -2.776 -0.807
H 1.957 2.593 1.677
H -3.987 -0.198 -0.741
O -2.280 -1.603 0.575
H -2.908 -0.388 -2.141
H 2.336 -0.801 0.565
H 1.758 0.076 -0.871
C 0.280 -1.115 0.108
H 2.518 2.172 0.043
C -2.982 -0.035 -1.114
SMILES: COC[C@H](Br)OC(C)=O

27
C8H14O5
C 1.273 2.702 1.672
H -1.391 -0.908 0.156
H 0.926 -4.063 2.304
O -0.504 -2.718 1.625
C -0.393 -1.198 -0.163
H 0.297 3.179 1.709
O 0.347 0.958 0.413
H -3.218 1.548 -2.667
C -2.162 1.407 -2.876
H 1.373 2.080 2.559
H 2.060 3.446 1.648
C 0.323 -1.893 0.965
C 0.116 -3.448 2.689
C -0.205 0.587 -1.921
C 1.368 1.835 0.453
C 0.381 0.000 -0.659
H 1.421 -0.265 -0.845
H 0.514 -2.763 3.433
H -2.051 0.776 -3.764
O 2.231 1.895 -0.385
H 0.305 1.526 -2.158
H -0.666 -4.065 3.115
O 1.488 -1.760 1.240
O -1.586 0.797 -1.744
H -1.701 2.378 -3.078
H -0.028 -0.113 -2.749
H -0.516 -1.920 -0.973
SMILES: COC[C@H](CC(=O)OC)OC(C)=O